## Calculated reaction enthalpies from bond strengths (gas phase, 298.15 K, bond dissociation enthalpies in kcal/mol, machine-learned potential, ±0.5 kcal/mol)

O=CC=CC=CC(=O)O + BrBr -> O=C(O)Br + O=CC=CC=CBr; broken C-C in O=CC=CC=CC(=O)O 105.2, Br-Br in BrBr 46.0; formed C-Br in O=C(O)Br 68.8, C-Br in O=CC=CC=CBr 81.0; ΔH 151.2 - 149.8 = 1.4 kcal/mol